**Isomers (calculated, isolated molecules, 298.15 K)**

C7H5BrFNO2S (±0.2 kcal/mol)

| isomer | enthalpy above the lowest of these (kcal/mol) |
| --- | --- |
| O/N=C\c1cc2c(o1)S[C@@H](Br)[C@@H]2F | 0.0 |
| O/N=C/c1cc2c(o1)S[C@@H](Br)[C@@H]2F | 1.5 |
| O/N=C\c1cc2c(o1)S[C@@H](Br)[C@H]2F | 2.0 |
| O/N=C/c1cc2c(o1)S[C@@H](Br)[C@H]2F | 3.5 |

C16H20N2O5S (±0.3 kcal/mol)

| isomer | enthalpy above the lowest of these (kcal/mol) |
| --- | --- |
| O=[N+]([O-])[C@@H]1[C@@H]2NC[C@@]21Oc1cccc(S(=O)(=O)C2CCCCC2)c1 | 0.0 |
| O=[N+]([O-])[C@@H]1[C@H]2NC[C@]21Oc1cccc(S(=O)(=O)C2CCCCC2)c1 | 2.0 |

C10H11F3N2O (±0.7 kcal/mol)

| isomer | enthalpy above the lowest of these (kcal/mol) |
| --- | --- |
| O=C(NCc1ccccc1)NCC(F)(F)F | 0.0 |
| N[C@@H](C(=O)NCC(F)(F)F)c1ccccc1 | 4.1 |
| FC(F)(F)OC1CCc2nccnc2CC1 | 15.1 |
| CN(Cc1ccncc1)C(=O)CC(F)(F)F | 16.3 |
| COc1ncc2c(c1C)C[C@@H](C(F)(F)F)N2 | 18.6 |
| CC(=O)c1cc(C(C)C)nnc1C(F)(F)F | 44.3 |

C9H15BF2N2O3 (±0.3 kcal/mol)

| isomer | enthalpy above the lowest of these (kcal/mol) |
| --- | --- |
| O/N=C/[C@@]12CCC[C@]1(B(O)O)NC[C@@H]2C(F)F | 0.0 |
| O/N=C/[C@@]12CCC[C@]1(B(O)O)NC[C@H]2C(F)F | 2.9 |
| O/N=C/[C@@]12CCC[C@@]1(B(O)O)NC[C@@H]2C(F)F | 10.6 |
| O/N=C/[C@@]12CCC[C@@]1(B(O)O)NC[C@H]2C(F)F | 11.5 |

C10H25NO2SSi2 (±0.3 kcal/mol)

| isomer | enthalpy above the lowest of these (kcal/mol) |
| --- | --- |
| C[Si](C)(C)C[Si](C)(C)S[C@@H]1CCN[C@H](O)O1 | 0.0 |
| C[Si](C)(C)C[Si](C)(C)S[C@@H]1CCN[C@@H](O)O1 | 1.2 |

C4H7NO3 (±0.18 kcal/mol)

| isomer | enthalpy above the lowest of these (kcal/mol) |
| --- | --- |
| C/C=C/CO[N+](=O)[O-] | 0.0 |
| C/C=C\CO[N+](=O)[O-] | 1.1 |